## Reaction enthalpies from bond strengths, calculated (gas phase, 298.15 K, bond dissociation enthalpies in kJ/mol, ±2 kJ/mol)

COC(=O)C(N)C(=O)NC[SiH3] + CCl (chloromethane) -> C (methane) + NC(C(=O)NC[SiH3])C(=O)OCCl; broken H-C in COC(=O)C(N)C(=O)NC[SiH3] 418.4, C-Cl in CCl (chloromethane) 349.7; formed H-C in C (methane) 438.0, C-Cl in NC(C(=O)NC[SiH3])C(=O)OCCl 343.7; ΔH 768.1 - 781.7 = -13.6 kJ/mol